## Reaction thermochemistry, calculated (gas phase, 298.15 K, machine-learned potential, ±2 kJ/mol)

| reaction | ΔH (kJ/mol) | ΔG (kJ/mol) |
| --- | --- | --- |
| NC(=O)C1(Cl)CSCS1 + Cl ⇌ NC(=O)C1CSCS1 + ClCl | 105 | 103 |
| NC1CS(=O)CS1 + O ⇌ NC1CSCS1 + OO | 219 | 212 |
| C=O + CC1CSCS1 ⇌ O=CC1CSCS1 + C | -39 | -34 |
| O=[N+]([O-])c1ccc(C2(Cl)CSCS2)cc1 + Cl ⇌ O=[N+]([O-])c1ccc(C2CSCS2)cc1 + ClCl | 112 | 109 |